## Calculated reaction enthalpies from bond strengths (gas phase, 298.15 K, bond dissociation enthalpies in kJ/mol, from a machine-learned potential, ±2 kJ/mol)

Cc1cccc(Br)c1 + water (O) → Cc1cc(O)cc(Br)c1 + hydrogen ([H][H]); broken C-H in Cc1cccc(Br)c1 471.2, O-H in water (O) 496.4; formed C-O in Cc1cc(O)cc(Br)c1 465.3, H-H in hydrogen ([H][H]) 435.4; ΔH 967.6 - 900.7 = 66.9 kJ/mol

CNC(=O)NCS + ammonia (N) → NCS + CNC(N)=O; broken C-N in CNC(=O)NCS 358.2, N-H in ammonia (N) 448.6; formed C-N in NCS 339.2, N-H in CNC(N)=O 448.4; ΔH 806.8 - 787.6 = 19.2 kJ/mol